Distorted molecules: calculated positions (Å) and forces (eV/Å, ±0.009); atoms in the order of the SMILES, hydrogens last

N#C[C@@H](Cl)C[C@@H]1CO1:

Energy above the relaxed shape: 3.055 eV

{"atoms": ["N", "C", "C", "Cl", "C", "C", "C", "O", "H", "H", "H", "H", "H", "H"],
 "positions": [[-0.258, -2.982, 0.872], [-0.817, -2.134, 0.534], [-1.311, -0.747, 0.042], [-3.112, -0.443, 0.675], [-0.524, 0.305, 0.473], [1.02, 0.316, -0.182], [1.559, 1.396, -0.688], [0.755, 0.47, -1.465], [-1.424, -0.794, -1.015], [-0.93, 1.333, 0.335], [-0.224, 0.294, 1.57], [1.503, -0.636, 0.138], [2.712, 1.379, -0.681], [0.977, 2.449, -0.657]],
 "forces": [[6.622, -10.645, 4.15], [-7.236, 12.82, -4.742], [-3.128, -4.423, 0.43], [1.625, -0.551, -0.57], [5.919, 4.744, 3.985], [-7.429, -7.916, 6.432], [2.656, 7.94, -2.031], [1.98, 0.526, -4.641], [-0.22, -0.06, -0.789], [0.066, -0.954, -0.434], [-1.154, -0.356, -0.873], [0.339, 0.989, -0.212], [-1.921, 0.344, -0.971], [1.88, -2.455, 0.268]]}

Bond to hydrogen, length, relaxed length, force on H away from its neighbour:
C3–H9 1.064 1.088 0.810
C5–H10 1.114 1.089 -0.851
C5–H11 1.137 1.090 -1.143
C6–H12 1.114 1.085 -0.759
C7–H13 1.153 1.082 -1.932
C7–H14 1.204 1.083 -3.050

CC(=O)OCC(=O)/C=C(/O)C(F)F:

Energy above the relaxed shape: 1.318 eV

{"atoms": ["C", "C", "O", "O", "C", "C", "O", "C", "C", "O", "C", "F", "F", "H", "H", "H", "H", "H", "H", "H", "H"],
 "positions": [[0.188, 1.771, -3.488], [0.485, 1.657, -2.027], [0.007, 2.327, -1.151], [1.385, 0.672, -1.792], [1.587, 0.39, -0.424], [0.401, -0.349, 0.174], [-0.553, -0.661, -0.509], [0.542, -0.64, 1.605], [-0.313, -1.112, 2.268], [-0.216, -1.424, 3.661], [-1.793, -1.569, 1.837], [-1.766, -2.851, 1.411], [-2.667, -1.529, 2.889], [1.1, 1.684, -4.072], [-0.47, 0.949, -3.766], [-0.309, 2.715, -3.683], [2.47, -0.247, -0.367], [1.765, 1.302, 0.145], [1.478, -0.398, 2.09], [-1.048, -1.689, 4.068], [-2.158, -0.931, 1.042]],
 "forces": [[0.008, 0.03, 0.011], [-0.018, 0.025, -0.061], [-0.003, -0.006, 0.03], [0.016, -0.04, 0.049], [-0.027, -0.017, -0.055], [-0.041, 0.156, -0.76], [0.267, 0.054, 0.269], [9.468, 5.022, -6.628], [-12.977, -7.135, 10.181], [1.416, 0.806, -1.645], [1.27, 0.678, -0.644], [0.129, 0.159, 0.159], [0.668, 0.104, -0.163], [-0.005, 0.001, 0.003], [-0.003, -0.01, 0.0], [0.004, -0.015, 0.001], [-0.006, 0.001, 0.017], [-0.003, 0.009, 0.027], [0.176, 0.089, -0.125], [-0.105, 0.159, -0.696], [-0.238, -0.068, 0.031]]}

Bond to hydrogen, length, relaxed length, force on H away from its neighbour:
C1–H14 1.086 1.086 -0.006
C1–H15 1.089 1.089 0.009
C1–H16 1.085 1.085 -0.015
C5–H17 1.090 1.090 -0.005
C5–H18 1.090 1.090 0.021
C8–H19 1.082 1.082 0.116
O10–H20 0.963 0.963 -0.247
C11–H21 1.083 1.083 0.017

C=C[C@@H](S/C=C\C(F)F)c1ccccc1:

Energy above the relaxed shape: 0.156 eV

{"atoms": ["C", "C", "C", "S", "C", "C", "C", "F", "F", "C", "C", "C", "C", "C", "C", "H", "H", "H", "H", "H", "H", "H", "H", "H", "H", "H", "H"],
 "positions": [[-0.29, -3.637, -0.44], [-0.067, -2.405, -0.891], [-0.097, -1.188, -0.016], [1.642, -0.611, 0.1], [1.432, 0.883, 0.982], [2.35, 1.409, 1.8], [3.627, 0.735, 2.148], [4.666, 1.262, 1.437], [3.912, 0.952, 3.462], [-1.023, -0.122, -0.544], [-0.798, 0.482, -1.782], [-1.673, 1.447, -2.261], [-2.78, 1.826, -1.507], [-3.007, 1.235, -0.271], [-2.13, 0.264, 0.206], [-0.267, -4.489, -1.102], [-0.505, -3.821, 0.605], [0.15, -2.237, -1.94], [-0.413, -1.477, 0.986], [0.515, 1.421, 0.776], [2.2, 2.302, 2.21], [3.611, -0.339, 1.973], [0.075, 0.208, -2.36], [-1.488, 1.91, -3.22], [-3.457, 2.582, -1.88], [-3.862, 1.526, 0.322], [-2.309, -0.197, 1.169]],
 "forces": [[-0.005, -0.001, 0.008], [-0.007, -0.002, -0.014], [0.009, -0.009, 0.003], [-0.012, -0.006, -0.006], [0.071, -0.059, 0.001], [0.561, -3.396, -1.567], [-0.01, -0.093, -0.058], [-0.001, 0.003, 0.005], [-0.007, 0.02, 0.013], [0.013, 0.007, -0.007], [-0.006, -0.001, 0.001], [0.008, 0.011, -0.013], [-0.007, 0.009, 0.004], [-0.014, 0.011, -0.028], [-0.007, -0.01, 0.021], [0.001, -0.003, -0.003], [0.001, 0.0, 0.002], [0.002, 0.001, -0.002], [-0.003, -0.002, 0.009], [-0.016, 0.016, 0.001], [-0.606, 3.517, 1.611], [0.022, 0.001, 0.004], [0.002, 0.002, -0.001], [-0.005, -0.005, 0.005], [0.005, -0.011, 0.008], [0.005, -0.002, 0.005], [0.005, 0.001, -0.001]]}

Bond to hydrogen, length, relaxed length, force on H away from its neighbour:
C1–H16 1.079 1.079 0.004
C1–H17 1.083 1.083 0.002
C2–H18 1.084 1.084 0.002
C3–H19 1.090 1.090 0.010
C5–H20 1.083 1.083 0.021
C6–H21 0.994 1.081 3.916
C7–H22 1.088 1.088 -0.002
C11–H23 1.082 1.082 0.002
C12–H24 1.081 1.081 -0.007
C13–H25 1.081 1.081 -0.014
C14–H26 1.080 1.080 -0.002
C15–H27 1.083 1.083 -0.002

NC/C(CCF)=N/O:

Energy above the relaxed shape: 0.300 eV

{"atoms": ["N", "C", "C", "C", "C", "F", "N", "O", "H", "H", "H", "H", "H", "H", "H", "H", "H"],
 "positions": [[-0.404, 0.774, 2.258], [0.415, 1.09, 1.088], [-0.197, 0.461, -0.128], [-0.305, -0.991, -0.311], [0.804, -1.616, -1.067], [2.04, -1.319, -0.496], [-0.598, 1.269, -1.033], [-1.146, 0.576, -2.132], [-1.257, 1.317, 2.237], [0.084, 1.025, 3.107], [1.401, 0.648, 1.236], [0.541, 2.158, 0.897], [-1.255, -1.312, -0.654], [-0.246, -1.444, 0.795], [0.725, -2.701, -1.122], [0.795, -1.191, -2.068], [-1.403, 1.296, -2.71]],
 "forces": [[0.014, 0.022, 0.009], [-0.017, -0.191, 0.053], [-0.024, 0.728, -0.757], [0.611, -1.847, 4.75], [0.433, 0.052, -1.123], [-0.18, 0.029, 0.094], [-0.139, 0.475, -0.031], [0.061, 0.041, 0.001], [-0.001, -0.001, 0.001], [0.001, -0.01, -0.011], [-0.002, -0.007, 0.007], [-0.02, -0.009, -0.04], [-0.781, -0.087, -0.707], [-0.157, 0.878, -2.137], [-0.096, 0.077, 0.079], [0.296, -0.163, -0.19], [0.0, 0.012, 0.002]]}

Bond to hydrogen, length, relaxed length, force on H away from its neighbour:
N1–H9 1.011 1.011 0.000
N1–H10 1.011 1.011 -0.011
C2–H11 1.091 1.091 0.002
C2–H12 1.092 1.092 -0.004
C4–H13 1.060 1.090 0.955
C4–H14 1.197 1.088 -2.315
C5–H15 1.089 1.089 -0.074
C5–H16 1.088 1.088 0.109
O8–H17 0.958 0.958 0.008